## Computed deprotonation enthalpy by substituent (isolated molecules, 298.15 K, ±1.9 kJ/mol)

{"substituent": "acetyl", "molecule": "CC(=O)CC#CCN", "product": "CC(=O)[CH-]C#CCN", "deprotonation_enthalpy_kj_per_mol": 1459.9}
{"substituent": "carbamoyl", "molecule": "NCC#CCC(N)=O", "product": "NCC#C[CH-]C(N)=O", "deprotonation_enthalpy_kj_per_mol": 1483.7}
{"substituent": "nitro", "molecule": "NCC#CC[N+](=O)[O-]", "product": "NCC#C[CH-][N+](=O)[O-]", "deprotonation_enthalpy_kj_per_mol": 1419.3}
{"substituent": "methoxycarbonyl", "molecule": "COC(=O)CC#CCN", "product": "COC(=O)[CH-]C#CCN", "deprotonation_enthalpy_kj_per_mol": 1474.7}
{"substituent": "cyano", "molecule": "N#CCC#CCN", "product": "N#C[CH-]C#CCN", "deprotonation_enthalpy_kj_per_mol": 1463.4}
{"substituent": "carboxy", "molecule": "NCC#CCC(=O)O", "product": "NCC#C[CH-]C(=O)O", "deprotonation_enthalpy_kj_per_mol": 1464.0}
{"substituent": "formyl", "molecule": "NCC#CCC=O", "product": "NCC#C[CH-]C=O", "deprotonation_enthalpy_kj_per_mol": 1446.5}
{"substituent": "methylsulfonyl", "molecule": "CS(=O)(=O)CC#CCN", "product": "CS(=O)(=O)[CH-]C#CCN", "deprotonation_enthalpy_kj_per_mol": 1460.7}